## Calculated conformers (isolated molecules, atoms numbered as in the SMILES, hydrogens last, machine-learned potential, ±0.4 kJ/mol)

### C[C@@H](c1cccc(B(O)O)c1)[C@@H]1OCC[C@@H]1C(F)(F)F

conformer  shape                                                                                              relative energy (kJ/mol)
1          C1-C2-C3-C4 51°; C6-C7-B8-O9 -9°; C7-B8-O9-H28 179°; C7-B8-O10-H29 -2°; C1-C2-C12-O13 -177°        0.00
2          C1-C2-C3-C4 -119°; C6-C7-B8-O9 3°; C7-B8-O9-H28 -180°; C7-B8-O10-H29 -179°; C1-C2-C12-O13 -70°     7.04
3          C1-C2-C3-C4 -119°; C6-C7-B8-O9 -25°; C7-B8-O9-H28 -4°; C7-B8-O10-H29 -5°; C1-C2-C12-O13 -71°       8.08
4          C1-C2-C3-C4 -130°; C6-C7-B8-O9 -29°; C7-B8-O9-H28 -5°; C7-B8-O10-H29 -6°; C1-C2-C12-O13 -176°      10.76
5          C1-C2-C3-C4 -109°; C6-C7-B8-O9 -178°; C7-B8-O9-H28 -179°; C7-B8-O10-H29 -180°; C1-C2-C12-O13 -67°  21.11

### C[C@@H](c1cccc(B(O)O)c1)[C@H]1OCC[C@@H]1C(F)(F)F

conformer  shape                                                                                           relative energy (kJ/mol)
1          C1-C2-C3-C4 -156°; C6-C7-B8-O9 1°; C7-B8-O9-H28 -180°; C7-B8-O10-H29 -179°; C1-C2-C12-O13 166°  0.00
2          C1-C2-C3-C4 24°; C6-C7-B8-O9 -155°; C7-B8-O9-H28 5°; C7-B8-O10-H29 4°; C1-C2-C12-O13 166°       2.80
3          C1-C2-C3-C4 35°; C6-C7-B8-O9 2°; C7-B8-O9-H28 -179°; C7-B8-O10-H29 180°; C1-C2-C12-O13 172°     7.09
4          C1-C2-C3-C4 56°; C6-C7-B8-O9 31°; C7-B8-O9-H28 5°; C7-B8-O10-H29 6°; C1-C2-C12-O13 54°          8.64

### C[C@@H](c1cccc(B(O)O)c1)[C@H]1OCC[C@H]1C(F)(F)F

conformer  shape                                                                                             relative energy (kJ/mol)
1          C1-C2-C3-C4 67°; C6-C7-B8-O9 2°; C7-B8-O9-H28 -180°; C7-B8-O10-H29 -179°; C1-C2-C12-O13 54°       0.00
2          C1-C2-C3-C4 -110°; C6-C7-B8-O9 27°; C7-B8-O9-H28 5°; C7-B8-O10-H29 5°; C1-C2-C12-O13 54°          2.42
3          C1-C2-C3-C4 -108°; C6-C7-B8-O9 -180°; C7-B8-O9-H28 -180°; C7-B8-O10-H29 -180°; C1-C2-C12-O13 39°  7.11
4          C1-C2-C3-C4 67°; C6-C7-B8-O9 150°; C7-B8-O9-H28 -6°; C7-B8-O10-H29 -5°; C1-C2-C12-O13 38°         7.78
5          C1-C2-C3-C4 -136°; C6-C7-B8-O9 179°; C7-B8-O9-H28 180°; C7-B8-O10-H29 180°; C1-C2-C12-O13 -52°    7.99

### C/N=C(\C[C@@H]1CO1)c1ccc([N+](=O)[O-])cc1

conformer  shape                                                                         relative energy (kJ/mol)
1          N2-C3-C4-C5 -86°; C3-C4-C5-C6 16°; N2-C3-C8-C9 -18°; C10-C11-N12-O13 180°     0.00
2          N2-C3-C4-C5 88°; C3-C4-C5-C6 159°; N2-C3-C8-C9 19°; C10-C11-N12-O13 0°        0.50
3          N2-C3-C4-C5 99°; C3-C4-C5-C6 -107°; N2-C3-C8-C9 -175°; C10-C11-N12-O13 -178°  4.08
4          N2-C3-C4-C5 96°; C3-C4-C5-C6 -108°; N2-C3-C8-C9 -172°; C10-C11-N12-O13 -178°  4.10
5          N2-C3-C4-C5 111°; C3-C4-C5-C6 -96°; N2-C3-C8-C9 -16°; C10-C11-N12-O13 -1°     4.16